Enthalpies of isomers (calculated, isolated molecules, 298.15 K)

C8H8ClNO (±0.009 eV)

isomer: relative enthalpy (eV)
C/C(=N/O)c1ccc(Cl)cc1: 0.105
C/C(=N\O)c1ccc(Cl)cc1: 0.000

C14H18O3 (±0.03 eV)

COC(=O)CC(=O)c1cccc(C(C)(C)C)c1: 0.109
CC(=O)OCC(=O)c1cccc(C(C)(C)C)c1: 0.034
CC(=O)Oc1cccc(C(=O)CC(C)(C)C)c1: 0.028
COC(=O)c1cccc(C(=O)CC(C)(C)C)c1: 0.000

C19H16N4O (±0.04 eV)

C=Cc1ncccc1/N=N/c1cccc2ccc(NC(C)=O)cc12: 0.000
CCc1ccccc1OCc1nncc2ncc3cnccc3c12: 0.167